Computed forces (±0.009 eV/Å), one bond to hydrogen stretched or pressed. Atoms in the order of the SMILES, hydrogens last

molecule,bond,relaxed length (Å),length (Å),"force on H, away from its neighbour (eV/Å)",energy above the relaxed shape (eV)
CO/C(CSC)=N/CCc1ccccc1,C13–H30,1.080,0.952,6.663,0.379
CN(C)COC(=O)CB(O)O,C4–H18,1.086,1.412,-4.576,1.007